## Computed conformers (isolated molecules, atoms numbered as in the SMILES, hydrogens last, machine-learned potential, ±0.1 kcal/mol)

### CN[C@H]1CCC[C@H]1N[C@@H](NO)N1[C@H](CCC=O)CC[C@@H]1OC

conformer: shape, energy above the lowest (kcal/mol)
- 1: C1-N2-C3-C4 68°; C6-C7-N8-C9 -93°; C7-N8-C9-N10 171°; N8-C9-N10-O11 -68°; C9-N10-O11-H38 64°; hydrogen bond N8-H···N2 2.22 Å, 0.00
- 2: C1-N2-C3-C4 70°; C6-C7-N8-C9 -76°; C7-N8-C9-N10 165°; N8-C9-N10-O11 -73°; C9-N10-O11-H38 132°; hydrogen bond N10-H···O21 2.20 Å, 2.78
- 3: C1-N2-C3-C4 -56°; C6-C7-N8-C9 -172°; C7-N8-C9-N10 70°; N8-C9-N10-O11 54°; C9-N10-O11-H38 86°; hydrogen bond O11-H···O21 2.10 Å, 4.16
- 4: C1-N2-C3-C4 86°; C6-C7-N8-C9 -169°; C7-N8-C9-N10 63°; N8-C9-N10-O11 -102°; C9-N10-O11-H38 127°; hydrogen bond N2-H···N8 2.30 Å; hydrogen bond N10-H···O21 1.95 Å, 5.21
- 5: C1-N2-C3-C4 84°; C6-C7-N8-C9 -68°; C7-N8-C9-N10 83°; N8-C9-N10-O11 179°; C9-N10-O11-H38 -32°; hydrogen bond O11-H···N12 2.10 Å, 5.58

### NCc1ccc(CN)nn1

- 1: H11-N1-C2-C3 -171°; N1-C2-C3-C4 41°; C5-C6-C7-N8 41°; C6-C7-N8-H19 72°, 0.00
- 2: H11-N1-C2-C3 -73°; N1-C2-C3-C4 -43°; C5-C6-C7-N8 43°; C6-C7-N8-H19 72°, 0.02
- 3: H11-N1-C2-C3 -74°; N1-C2-C3-C4 -32°; C5-C6-C7-N8 -127°; C6-C7-N8-H19 61°, 0.22
- 4: H11-N1-C2-C3 72°; N1-C2-C3-C4 43°; C5-C6-C7-N8 -178°; C6-C7-N8-H19 58°, 0.35
- 5: H11-N1-C2-C3 -64°; N1-C2-C3-C4 162°; C5-C6-C7-N8 160°; C6-C7-N8-H19 50°, 0.75